**Calculated conformers (gas phase, atoms numbered as in the SMILES, hydrogens last, from a machine-learned potential, ±0.1 kcal/mol)**

**C#CCC[C@@H](C(N)=O)C(=O)O**

| conformer | shape | relative energy (kcal/mol) |
| --- | --- | --- |
| 1 | C2-C3-C4-C5 53°; C3-C4-C5-C6 58°; C4-C5-C6-N7 -96°; C5-C6-N7-H18 7°; C4-C5-C9-O10 83°; hydrogen bond O11-H···O8 1.72 Å | 0.00 |
| 2 | C2-C3-C4-C5 61°; C3-C4-C5-C6 71°; C4-C5-C6-N7 -174°; C5-C6-N7-H18 -17°; C4-C5-C9-O10 167°; hydrogen bond N7-H···O10 2.18 Å | 1.41 |
| 3 | C2-C3-C4-C5 -63°; C3-C4-C5-C6 134°; C4-C5-C6-N7 -72°; C5-C6-N7-H18 2°; C4-C5-C9-O10 64°; hydrogen bond O11-H···O8 1.67 Å | 1.43 |
| 4 | C2-C3-C4-C5 -62°; C3-C4-C5-C6 -57°; C4-C5-C6-N7 125°; C5-C6-N7-H18 178°; C4-C5-C9-O10 -133°; hydrogen bond N7-H···O10 1.92 Å | 1.95 |
| 5 | C2-C3-C4-C5 -176°; C3-C4-C5-C6 177°; C4-C5-C6-N7 -99°; C5-C6-N7-H18 -4°; C4-C5-C9-O10 93°; hydrogen bond O11-H···O8 1.74 Å | 2.41 |

**C#CCC[C@@H](C=C)C(=O)O**

| conformer | shape | relative energy (kcal/mol) |
| --- | --- | --- |
| 1 | C2-C3-C4-C5 61°; C3-C4-C5-C6 64°; C4-C5-C6-C7 -108°; C4-C5-C8-O9 -88°; C5-C8-O10-H20 -177° | 0.00 |
| 2 | C2-C3-C4-C5 -60°; C3-C4-C5-C6 172°; C4-C5-C6-C7 6°; C4-C5-C8-O9 -16°; C5-C8-O10-H20 178° | 0.19 |
| 3 | C2-C3-C4-C5 179°; C3-C4-C5-C6 66°; C4-C5-C6-C7 -112°; C4-C5-C8-O9 -88°; C5-C8-O10-H20 -177° | 0.86 |
| 4 | C2-C3-C4-C5 60°; C3-C4-C5-C6 68°; C4-C5-C6-C7 17°; C4-C5-C8-O9 -13°; C5-C8-O10-H20 178° | 1.14 |
| 5 | C2-C3-C4-C5 -61°; C3-C4-C5-C6 175°; C4-C5-C6-C7 4°; C4-C5-C8-O9 150°; C5-C8-O10-H20 -177° | 1.65 |

**C#CCC[C@@H](Oc1ccccc1)C(=O)O**

| conformer | shape | relative energy (kcal/mol) |
| --- | --- | --- |
| 1 | C2-C3-C4-C5 -63°; C3-C4-C5-O6 164°; C4-C5-O6-C7 -82°; C5-O6-C7-C8 2°; C4-C5-C13-O14 53° | 0.00 |
| 2 | C2-C3-C4-C5 180°; C3-C4-C5-O6 63°; C4-C5-O6-C7 -171°; C5-O6-C7-C8 179°; C4-C5-C13-O14 89° | 0.18 |
| 3 | C2-C3-C4-C5 -64°; C3-C4-C5-O6 171°; C4-C5-O6-C7 -173°; C5-O6-C7-C8 4°; C4-C5-C13-O14 90° | 0.50 |
| 4 | C2-C3-C4-C5 -179°; C3-C4-C5-O6 64°; C4-C5-O6-C7 -156°; C5-O6-C7-C8 164°; C4-C5-C13-O14 78° | 0.74 |
| 5 | C2-C3-C4-C5 179°; C3-C4-C5-O6 -58°; C4-C5-O6-C7 -80°; C5-O6-C7-C8 -2°; C4-C5-C13-O14 52° | 1.01 |